Computed reaction thermochemistry (isolated molecules, 298.15 K, ±2 kJ/mol):

reaction: reaction enthalpy (kJ/mol), Gibbs energy of reaction (kJ/mol)
- N=C=NCBr + ammonia (N) ⇌ N=C=NCN + hydrogen bromide (Br): 5, 8
- N=C=NCBr + hydrogen chloride (Cl) ⇌ N=C=NCCl + hydrogen bromide (Br): 8, 8
- CS(=O)(=O)CC=C=O + methane (C) ⇌ CC=C=O + dimethyl sulfone (CS(C)(=O)=O): 13, 5
- CS(=O)(=O)CC=C=O + methane (C) ⇌ ketene (C=C=O) + CCS(C)(=O)=O: 2, -3
- O=CC1CCSCO1 + chlorine (ClCl) ⇌ O=CC1CC(Cl)SCO1 + hydrogen chloride (Cl): -122, -119
- O=CC1CCSCO1 + hydrogen peroxide (OO) ⇌ O=C(O)C1CCSCO1 + water (O): -366, -359
- NC(S)C(=O)NCS + chlorine (ClCl) ⇌ NC(S)C(=O)NC(S)Cl + hydrogen chloride (Cl): -109, -107
- NC(S)C(=O)NCS + methane (C) ⇌ CC(N)S + O=CNCS: 36, 26
- NC12CCCCC1CC2 + hydrogen ([H][H]) ⇌ CCC1CCCCC1N: -131, -101
- NC12CCCCC1CC2 + hydrogen ([H][H]) ⇌ NC1CCCCCCC1: -85, -51
- CC(CCCO)ON=O ⇌ CC(CCC=O)ON=O + hydrogen ([H][H]): 69, 29
- CC(CCCO)ON=O + chlorine (ClCl) ⇌ O=NOC(CCl)CCCO + hydrogen chloride (Cl): -114, -116
- C=CC1CC(S)OC1=O + bromine (BrBr) ⇌ O=C1OC(S)CC1C(Br)CBr: -118, -69
- C=CC1CC(S)OC1=O + hydrogen chloride (Cl) ⇌ O=C1OC(S)CC1CCCl: -66, -21
- CCC(CO)CO + chlorine (ClCl) ⇌ CC(Cl)C(CO)CO + hydrogen chloride (Cl): -131, -126
- CCC(CO)CO + methane (C) ⇌ ethane (CC) + CC(CO)CO: 8, 4
- C=C(C)C(=O)C1CC1 + hydrogen ([H][H]) ⇌ C=C(C)C(=O)C(C)C: -145, -112
- C=C(C)C(=O)C1CC1 + hydrogen chloride (Cl) ⇌ CC(C)(Cl)C(=O)C1CC1: -63, -16
- CC(=O)C(=O)C(=O)O + methanol (CO) ⇌ COC(C)(O)C(=O)C(=O)O: -57, 3
- CC(=O)C(=O)C(=O)O + methane (C) ⇌ CC(=O)C=O + acetic acid (CC(=O)O): -14, -23
- COC1CCCC1S + chlorine (ClCl) ⇌ COC1CC(Cl)CC1S + hydrogen chloride (Cl): -130, -126
- COC1CCCC1S + chlorine (ClCl) ⇌ COC1CCC(Cl)C1S + hydrogen chloride (Cl): -130, -125
- C=C=CCCO ⇌ C=C=CC=C + water (O): 20, -24
- C=C=CCCO + hydrogen bromide (Br) ⇌ CC(Br)=CCCO: -127, -80